# Acidities (calculated, gas phase, 298.15 K, ±2 kJ/mol)

## CCOC(=O)CO

| ion formed | atom | deprotonation enthalpy (kJ/mol) |
| --- | --- | --- |
| CCOC(=O)C[O-] | O | 1545.6 |
| CCOC(=O)[CH-]O | C | 1554.8 |

## CC(C)(C)C1NC1c1ccc([N+](=O)[O-])cc1

| ion formed | atom | deprotonation enthalpy (kJ/mol) |
| --- | --- | --- |
| CC(C)(C)C1[N-]C1c1ccc([N+](=O)[O-])cc1 | N | 1520.0 |

## N#CC1CCN(CN)CC1

| ion formed | atom | deprotonation enthalpy (kJ/mol) |
| --- | --- | --- |
| N#C[C-]1CCN(CN)CC1 | C | 1555.4 |
| N#CC1CCN(C[NH-])CC1 | N | 1609.9 |

## O=C(Nc1ccccc1)Nc1ccns1

| ion formed | atom | deprotonation enthalpy (kJ/mol) |
| --- | --- | --- |
| O=C([N-]c1ccns1)Nc1ccccc1 | N | 1368.5 |
| O=C([N-]c1ccccc1)Nc1ccns1 | N | 1387.1 |